Electron affinities of radicals, calculated (isolated molecules, 298.15 K, ±2 kJ/mol)

| radical | anion | electron affinity (kJ/mol) |
| --- | --- | --- |
| [O]C(=O)c1ccc2ccc(C(F)(F)F)nc2c1 | O=C([O-])c1ccc2ccc(C(F)(F)F)nc2c1 | 384 |
| [O]C(=O)c1ccc2ccc(CO)cc2n1 | O=C([O-])c1ccc2ccc(CO)cc2n1 | 358 |
| [O]Cc1ccc2ccc(C(=O)O)nc2c1 | O=C(O)c1ccc2ccc(C[O-])cc2n1 | 258 |
| [O]C(=O)c1ccc2ccc(CO)nc2c1 | O=C([O-])c1ccc2ccc(CO)nc2c1 | 373 |
| [O]Cc1ccc2ccc(C(=O)O)cc2n1 | O=C(O)c1ccc2ccc(C[O-])nc2c1 | 239 |
| [O]C(=O)c1ccc2ccc(Cl)nc2c1 | O=C([O-])c1ccc2ccc(Cl)nc2c1 | 376 |
| [O]C(=O)c1ccc2ccc(O)cc2n1 | O=C([O-])c1ccc2ccc(O)cc2n1 | 351 |
| [O]c1ccc2ccc(C(=O)O)nc2c1 | O=C(O)c1ccc2ccc([O-])cc2n1 | 309 |
| [O]C(=O)c1ccc2ccc(S)cc2n1 | O=C([O-])c1ccc2ccc(S)cc2n1 | 358 |
| O=C(O)c1ccc2ccc([S])cc2n1 | O=C(O)c1ccc2ccc([S-])cc2n1 | 299 |